A distorted molecule: calculated positions (nm), displacements from the relaxed shape (nm), forces (kJ/mol/nm, ±9) and work on the way back, half of force times distance (kJ/mol); atoms in the order of the SMILES, hydrogens last

CC(=O)O/N=C\C=C/C(=O)O

atom x y z dx dy dz Fx Fy Fz work
C1 -0.2859 0.0747 -0.2318 -0.0029 -0.0007 -0.0078 2390 226 7767 33.8
C2 -0.1655 -0.0082 -0.2571 -0.0018 0.0008 -0.0008 1575 -1249 -2553 0.9
O3 -0.1421 -0.0618 -0.3649 0.0011 0.0022 -0.0045 -969 682 966 2.0
O4 -0.0613 -0.0280 -0.1705 0.0070 -0.0023 -0.0122 -937 1069 2369 19.0
N5 -0.0912 0.0300 -0.0317 0.0071 -0.0111 0.0066 3123 -967 -338 -15.3
C6 0.0162 0.0148 0.0503 0.0222 -0.0083 0.0012 -11572 5992 781 152.8
C7 0.1272 -0.0512 0.0377 0.0118 0.0040 0.0077 -7720 -912 -15487 107.0
C8 0.1990 -0.0705 0.1245 -0.0121 0.0032 0.0021 18452 -6205 13456 107.4
C9 0.2288 -0.0191 0.2640 0.0190 -0.0013 0.0046 -19312 8001 -8004 207.1
O10 0.1250 0.0604 0.3078 0.0003 0.0088 -0.0013 4838 -2900 -1029 11.4
O11 0.3145 -0.0504 0.3294 -0.0063 0.0047 0.0033 12137 -6345 3986 46.6
H12 -0.2550 0.1785 -0.1976 -0.0027 0.0029 -0.0024 -427 -1071 -860 -0.1
H13 -0.3326 0.0341 -0.1229 0.0047 0.0007 0.0170 949 875 -2866 21.8
H14 -0.3526 0.0667 -0.3039 -0.0069 -0.0116 0.0085 -2669 -127 -3182 3.6
H15 -0.0297 0.0650 0.1436 -0.0057 -0.0072 0.0002 1657 -934 -988 1.5
H16 0.1118 -0.0993 -0.0683 -0.0164 0.0019 -0.0015 1677 263 1811 14.9
H17 0.3069 -0.1451 0.1076 0.0094 -0.0115 0.0096 -3072 1623 -74 24.1
H18 0.3114 -0.0108 0.4095 -0.0030 0.0046 -0.0043 -118 1980 4244 4.4

Sum of the work: 742.8 kJ/mol. Energy above the relaxed shape: 699.0 kJ/mol